## Tautomeric equilibria, computed (gas phase, 298.15 K, ±0.5 kcal/mol)

| tautomer A | tautomer B | ΔH (A to B) (kcal/mol) | ΔG (A to B) (kcal/mol) |
| --- | --- | --- | --- |
| CNC(=O)Cc1ccc(C)cc1 | CN=C(O)Cc1ccc(C)cc1 | 14.7 | 15.3 |
| CNC(=O)Cc1ccc(C)cc1 | CNC(O)=Cc1ccc(C)cc1 | 21.3 | 22.4 |